Conformers (calculated, isolated molecules, atoms numbered as in the SMILES, hydrogens last, machine-learned potential, ±0.4 kJ/mol)

**CO/C(CO)=N\CC#N**

conformer: shape, relative energy (kJ/mol)
1: C1-O2-C3-C4 6°; O2-C3-C4-O5 179°; C3-C4-O5-H15 2°; C3-N6-C7-C8 69°; hydrogen bond O5-H···N6 1.99 Å, 0.0
2: C1-O2-C3-C4 2°; O2-C3-C4-O5 -180°; C3-C4-O5-H15 -1°; C3-N6-C7-C8 -180°; hydrogen bond O5-H···N6 2.00 Å, 2.0
3: C1-O2-C3-C4 4°; O2-C3-C4-O5 69°; C3-C4-O5-H15 65°; C3-N6-C7-C8 -72°, 9.3
4: C1-O2-C3-C4 -6°; O2-C3-C4-O5 -68°; C3-C4-O5-H15 -68°; C3-N6-C7-C8 179°, 10.6

**CO/C(CO)=N/CC(N)=O**

1: C1-O2-C3-C4 -179°; O2-C3-C4-O5 -178°; C3-C4-O5-H16 61°; C3-N6-C7-C8 -84°; N6-C7-C8-N9 -110°; hydrogen bond O5-H···O10 1.81 Å, 0.0
2: C1-O2-C3-C4 176°; O2-C3-C4-O5 -94°; C3-C4-O5-H16 -56°; C3-N6-C7-C8 -94°; N6-C7-C8-N9 -111°; hydrogen bond O5-H···O10 1.84 Å, 1.9
3: C1-O2-C3-C4 -178°; O2-C3-C4-O5 -17°; C3-C4-O5-H16 27°; C3-N6-C7-C8 178°; N6-C7-C8-N9 2°, 2.3
4: C1-O2-C3-C4 -179°; O2-C3-C4-O5 -120°; C3-C4-O5-H16 69°; C3-N6-C7-C8 163°; N6-C7-C8-N9 7°, 7.8

**CO/C(CO)=N/CCC#N**

1: C1-O2-C3-C4 -178°; O2-C3-C4-O5 -140°; C3-C4-O5-H16 57°; C3-N6-C7-C8 -113°; N6-C7-C8-C9 61°; hydrogen bond O5-H···N10 2.28 Å, 0.0
2: C1-O2-C3-C4 -178°; O2-C3-C4-O5 -21°; C3-C4-O5-H16 30°; C3-N6-C7-C8 176°; N6-C7-C8-C9 180°, 7.5
3: C1-O2-C3-C4 -177°; O2-C3-C4-O5 -19°; C3-C4-O5-H16 28°; C3-N6-C7-C8 163°; N6-C7-C8-C9 -63°, 7.7
4: C1-O2-C3-C4 -179°; O2-C3-C4-O5 -118°; C3-C4-O5-H16 76°; C3-N6-C7-C8 -106°; N6-C7-C8-C9 -174°, 10.2